Conformers (calculated, isolated molecules, atoms numbered as in the SMILES, hydrogens last, machine-learned potential, ±0.4 kJ/mol):

CP(C)C(O)(O)C[N+](=O)[O-]:

conformer  shape                                                                                                                          energy above the lowest (kJ/mol)
1          C1-P2-C4-O5 67°; P2-C4-O5-H17 -170°; P2-C4-O6-H18 -61°; P2-C4-C7-N8 -174°; C4-C7-N8-O9 -55°; hydrogen bond O5-H···O9 1.96 Å    0.0
2          C1-P2-C4-O5 163°; P2-C4-O5-H17 162°; P2-C4-O6-H18 77°; P2-C4-C7-N8 178°; C4-C7-N8-O9 -127°; hydrogen bond O5-H···O10 1.95 Å    0.6
3          C1-P2-C4-O5 167°; P2-C4-O5-H17 -77°; P2-C4-O6-H18 -166°; P2-C4-C7-N8 -173°; C4-C7-N8-O9 129°; hydrogen bond O6-H···O10 1.93 Å  2.1
4          C1-P2-C4-O5 -50°; P2-C4-O5-H17 93°; P2-C4-O6-H18 76°; P2-C4-C7-N8 -53°; C4-C7-N8-O9 123°; hydrogen bond O6-H···O10 2.03 Å      9.3
5          C1-P2-C4-O5 174°; P2-C4-O5-H17 -45°; P2-C4-O6-H18 -170°; P2-C4-C7-N8 76°; C4-C7-N8-O9 80°                                      11.3

CP(C)CC(O)(O)C(F)(F)F:

conformer  shape                                                                                        energy above the lowest (kJ/mol)
1          C1-P2-C4-C5 94°; P2-C4-C5-O6 -67°; C4-C5-O6-H20 173°; C4-C5-O7-H21 -45°; C4-C5-C8-F9 -63°    0.0
2          C1-P2-C4-C5 -157°; P2-C4-C5-O6 49°; C4-C5-O6-H20 -41°; C4-C5-O7-H21 -173°; C4-C5-C8-F9 70°   10.6
3          C1-P2-C4-C5 91°; P2-C4-C5-O6 -57°; C4-C5-O6-H20 -176°; C4-C5-O7-H21 175°; C4-C5-C8-F9 62°    19.0
4          C1-P2-C4-C5 177°; P2-C4-C5-O6 179°; C4-C5-O6-H20 -179°; C4-C5-O7-H21 -59°; C4-C5-C8-F9 -74°  19.8

CP(C)CC(O)(O)CCl:

conformer  shape                                                                                          energy above the lowest (kJ/mol)
1          C1-P2-C4-C5 93°; P2-C4-C5-O6 60°; C4-C5-O6-H18 -54°; C4-C5-O7-H19 -176°; C4-C5-C8-Cl9 173°     0.0
2          C1-P2-C4-C5 -164°; P2-C4-C5-O6 -65°; C4-C5-O6-H18 163°; C4-C5-O7-H19 -43°; C4-C5-C8-Cl9 -59°   4.2
3          C1-P2-C4-C5 171°; P2-C4-C5-O6 177°; C4-C5-O6-H18 -67°; C4-C5-O7-H19 -172°; C4-C5-C8-Cl9 171°   6.1
4          C1-P2-C4-C5 -102°; P2-C4-C5-O6 -79°; C4-C5-O6-H18 -174°; C4-C5-O7-H19 -70°; C4-C5-C8-Cl9 170°  10.4
5          C1-P2-C4-C5 168°; P2-C4-C5-O6 180°; C4-C5-O6-H18 -46°; C4-C5-O7-H19 170°; C4-C5-C8-Cl9 -57°    11.4

CP(C)CC(O)(O)[SiH3]:

conformer  shape                                                                     energy above the lowest (kJ/mol)
1          C1-P2-C4-C5 165°; P2-C4-C5-O6 62°; C4-C5-O6-H17 -172°; C4-C5-O7-H18 47°   0.0
2          C1-P2-C4-C5 -84°; P2-C4-C5-O6 -174°; C4-C5-O6-H17 180°; C4-C5-O7-H18 58°  7.8
3          C1-P2-C4-C5 -97°; P2-C4-C5-O6 -66°; C4-C5-O6-H17 -176°; C4-C5-O7-H18 52°  17.2
4          C1-P2-C4-C5 88°; P2-C4-C5-O6 161°; C4-C5-O6-H17 -171°; C4-C5-O7-H18 -4°   18.9

CP(C)CC(O)O:

conformer  shape                                                                     energy above the lowest (kJ/mol)
1          C1-P2-C4-C5 93°; P2-C4-C5-O6 -63°; C4-C5-O6-H17 175°; C4-C5-O7-H18 -49°   0.0
2          C1-P2-C4-C5 171°; P2-C4-C5-O6 63°; C4-C5-O6-H17 -178°; C4-C5-O7-H18 -56°  5.7
3          C1-P2-C4-C5 84°; P2-C4-C5-O6 173°; C4-C5-O6-H17 -179°; C4-C5-O7-H18 -59°  8.2
4          C1-P2-C4-C5 69°; P2-C4-C5-O6 60°; C4-C5-O6-H17 -179°; C4-C5-O7-H18 -57°   12.7
5          C1-P2-C4-C5 -49°; P2-C4-C5-O6 76°; C4-C5-O6-H17 177°; C4-C5-O7-H18 -55°   13.8

CS(=O)(=O)C(O)(O)CF:

conformer  shape                                                                                                                                    energy above the lowest (kJ/mol)
1          C1-S2-C5-O6 -35°; S2-C5-O6-H13 -160°; S2-C5-O7-H14 39°; S2-C5-C8-F9 -66°; hydrogen bond O7-H···O3 2.12 Å                                 0.0
2          C1-S2-C5-O6 154°; S2-C5-O6-H13 -41°; S2-C5-O7-H14 -45°; S2-C5-C8-F9 55°; hydrogen bond O6-H···O4 2.17 Å; hydrogen bond O7-H···O3 2.23 Å  2.9
3          C1-S2-C5-O6 -46°; S2-C5-O6-H13 -164°; S2-C5-O7-H14 48°; S2-C5-C8-F9 170°; hydrogen bond O7-H···O4 2.27 Å                                 7.7
4          C1-S2-C5-O6 81°; S2-C5-O6-H13 41°; S2-C5-O7-H14 98°; S2-C5-C8-F9 -62°; hydrogen bond O6-H···O4 2.19 Å                                    9.8
5          C1-S2-C5-O6 -58°; S2-C5-O6-H13 -65°; S2-C5-O7-H14 -159°; S2-C5-C8-F9 162°                                                                12.2